Calculated positions (Å) and forces (eV/Å, ±0.009), one bond to hydrogen stretched or pressed. Atoms in the order of the SMILES, hydrogens last

molecule	bond	relaxed length (Å)	length (Å)	force on H, away from its neighbour (eV/Å)	energy above the relaxed shape (eV)
Nc1ccc(C[C@H](C(=O)O)c2ccncc2)cc1	C6–H24	1.092	1.310	-3.855	0.517
N=C(Cc1ccccc1)Oc1ccccc1	N1–H17	1.015	0.893	7.835	0.418

Nc1ccc(C[C@H](C(=O)O)c2ccncc2)cc1:

atom x y z Fx Fy Fz
N1 1.626 -2.699 3.498 -0.047 0.008 -0.003
C2 0.920 -2.208 2.396 0.020 -0.016 0.022
C3 -0.453 -1.966 2.481 0.004 0.013 -0.023
C4 -1.160 -1.539 1.366 0.027 0.003 0.043
C5 -0.530 -1.342 0.137 -0.232 -0.069 0.016
C6 -1.295 -0.813 -1.042 -2.948 -1.343 -0.082
C7 -1.475 0.715 -0.957 -0.206 -0.116 0.009
C8 -2.307 1.212 -2.115 -0.010 -0.010 -0.033
O9 -2.298 0.751 -3.228 0.010 0.030 0.037
O10 -3.066 2.270 -1.770 0.010 -0.019 -0.004
C11 -0.136 1.416 -0.955 0.024 -0.043 -0.032
C12 0.405 1.910 0.226 0.027 0.019 0.026
C13 1.672 2.482 0.203 -0.011 -0.007 -0.010
N14 2.418 2.592 -0.898 -0.020 -0.007 0.018
C15 1.887 2.117 -2.029 0.013 0.011 0.008
C16 0.633 1.526 -2.110 -0.003 -0.007 -0.031
C17 0.839 -1.591 0.062 -0.012 0.009 -0.060
C18 1.557 -2.019 1.170 -0.020 0.011 0.007
H19 2.612 -2.505 3.474 0.031 0.006 -0.001
H20 1.227 -2.447 4.388 0.004 -0.006 -0.007
H21 -0.966 -2.125 3.420 -0.002 0.000 0.003
H22 -2.225 -1.361 1.454 0.010 -0.008 -0.018
H23 -0.783 -1.050 -1.974 -0.179 -0.087 -0.028
H24 -2.480 -1.367 -1.103 3.489 1.632 0.154
H25 -1.995 0.970 -0.034 0.004 -0.002 -0.011
H26 -3.530 2.544 -2.572 -0.003 0.006 -0.002
H27 -0.144 1.840 1.155 -0.001 -0.002 0.005
H28 2.109 2.866 1.116 0.003 0.003 -0.008
H29 2.500 2.215 -2.916 -0.002 -0.003 -0.006
H30 0.265 1.160 -3.060 0.004 0.002 0.018
H31 1.356 -1.439 -0.877 0.009 -0.005 -0.002
H32 2.619 -2.211 1.084 0.009 0.000 -0.003

N=C(Cc1ccccc1)Oc1ccccc1:

atom x y z Fx Fy Fz
N1 0.488 0.616 -0.370 -5.101 4.234 3.710
C2 -0.339 -0.086 0.276 -0.162 0.285 0.118
C3 -0.438 -1.587 0.399 0.023 0.012 -0.039
C4 0.614 -2.317 -0.383 0.041 -0.005 0.012
C5 1.800 -2.721 0.229 -0.004 0.004 -0.019
C6 2.792 -3.365 -0.503 -0.014 0.004 -0.009
C7 2.610 -3.608 -1.859 0.032 -0.022 0.006
C8 1.431 -3.210 -2.479 -0.009 0.015 -0.011
C9 0.440 -2.568 -1.744 0.002 0.003 -0.007
O10 -1.339 0.483 1.005 0.023 -0.046 -0.014
C11 -1.411 1.873 1.008 -0.006 -0.026 -0.003
C12 -0.589 2.604 1.849 0.020 -0.020 0.015
C13 -0.728 3.986 1.891 0.000 0.011 -0.005
C14 -1.681 4.620 1.099 0.009 -0.027 0.008
C15 -2.499 3.868 0.264 -0.015 0.030 -0.020
C16 -2.366 2.485 0.214 -0.001 -0.014 -0.005
H17 1.068 0.083 -0.791 5.197 -4.490 -3.778
H18 -0.376 -1.836 1.459 -0.003 0.007 0.007
H19 -1.438 -1.875 0.071 -0.006 0.005 -0.001
H20 1.944 -2.532 1.284 0.003 0.000 0.007
H21 3.705 -3.675 -0.014 0.008 0.000 0.002
H22 3.381 -4.107 -2.430 -0.014 0.006 0.011
H23 1.283 -3.397 -3.533 -0.005 0.000 0.008
H24 -0.475 -2.256 -2.230 -0.009 0.000 -0.002
H25 0.150 2.094 2.450 -0.019 0.015 -0.015
H26 -0.090 4.567 2.540 0.001 0.001 0.003
H27 -1.785 5.695 1.134 -0.004 0.019 0.003
H28 -3.241 4.357 -0.351 0.010 -0.008 0.010
H29 -2.989 1.880 -0.429 0.006 0.006 0.008